Geometry and vibrations (calculated, isolated molecules, Å, at the energy minimum)

O=[N+]([O-])COc1cccc(C2CC2)c1, C10H11NO3:

Vibrational wavenumbers, cm⁻¹: 27, 41, 57, 85, 137, 147, 205, 286, 323, 350, 362, 397, 470, 528, 542, 572, 604, 624, 704, 711, 724, 781, 792, 833, 877, 881, 891, 903, 933, 952, 984, 1015, 1053, 1077, 1084, 1103, 1123, 1133, 1150, 1193, 1207, 1210, 1242, 1266, 1290, 1329, 1353, 1379, 1406, 1420, 1477, 1488, 1497, 1514, 1536, 1632, 1638, 1667, 3094, 3145, 3148, 3172, 3174, 3184, 3191, 3198, 3212, 3232, 3246
Zero-point energy: 522 kJ/mol
Entropy at 298.15 K (vibrations below 60 cm^-1 counted as 60): 464.3 J/(mol K)
Rotational constants (GHz): 1.691, 0.341, 0.311

25
O=[N+]([O-])COc1cccc(C2CC2)c1
H -3.21 0.83 0.04
H 2.52 1.30 -1.65
H -2.00 1.16 -2.08
C 0.55 0.05 -0.16
H -0.03 1.09 -3.37
C -1.47 0.80 -1.21
C 0.05 -0.63 3.32
C -2.15 0.62 -0.01
H 0.83 -0.78 4.06
O -1.54 -1.80 4.52
H 1.92 -1.05 -2.33
O 0.63 -0.58 2.08
C 0.60 0.71 -2.58
H -0.56 0.24 3.57
H -2.06 -0.01 2.03
N -0.88 -1.82 3.49
H 1.61 -0.19 -0.17
C -1.50 0.15 1.12
C 2.04 1.15 -2.61
H 2.33 1.84 -3.38
H 1.74 -0.51 -4.06
O -0.88 -2.68 2.64
C -0.14 -0.13 1.03
C -0.11 0.51 -1.30
C 1.69 -0.25 -3.01

OB(O)[C@@H]1C=C1C1CC1, C6H9BO2:

Vibrational wavenumbers, cm⁻¹: 37, 61, 81, 188, 196, 225, 337, 430, 460, 534, 557, 606, 660, 700, 718, 793, 804, 835, 854, 912, 959, 992, 1028, 1042, 1054, 1058, 1082, 1122, 1128, 1135, 1208, 1219, 1285, 1388, 1396, 1451, 1472, 1510, 1839, 3079, 3150, 3155, 3183, 3240, 3254, 3287, 3842, 3858
Zero-point energy: 379 kJ/mol
Entropy at 298.15 K (vibrations below 60 cm^-1 counted as 60): 401.5 J/(mol K)
Rotational constants (GHz): 3.930, 0.790, 0.774

18
OB(O)[C@@H]1C=C1C1CC1
C 0.71 -1.14 -0.15
O -0.39 3.41 -1.39
H 0.57 2.06 1.30
H 1.88 -2.61 1.03
H -2.03 0.25 1.55
C -0.97 1.10 -0.52
B -0.24 2.47 -0.40
C -0.31 -0.14 0.09
H -1.60 0.94 -1.39
H 0.11 4.20 -1.19
H -0.80 -2.72 -0.53
C 0.27 -2.55 -0.49
C -1.32 0.33 0.75
C 0.88 -2.26 0.84
H 0.86 -3.08 -1.22
H 1.60 -0.79 -0.66
O 0.55 2.78 0.67
H 0.23 -2.25 1.70

COC[C@@](N)(O)[Si](C)(C)C, C6H17NO2Si:

Vibrational wavenumbers, cm⁻¹: 39, 80, 95, 109, 144, 154, 160, 168, 182, 196, 205, 219, 235, 283, 295, 355, 365, 388, 430, 443, 515, 633, 682, 704, 704, 756, 765, 768, 851, 866, 867, 880, 922, 961, 1015, 1088, 1154, 1181, 1202, 1228, 1249, 1284, 1284, 1292, 1298, 1369, 1433, 1457, 1462, 1464, 1469, 1471, 1479, 1481, 1500, 1505, 1522, 1658, 2997, 3003, 3027, 3029, 3029, 3051, 3060, 3106, 3108, 3111, 3117, 3118, 3125, 3141, 3488, 3584, 3763
Zero-point energy: 609 kJ/mol
Entropy at 298.15 K (vibrations below 60 cm^-1 counted as 60): 500.7 J/(mol K)
Rotational constants (GHz): 1.726, 0.672, 0.646

27
COC[C@@](N)(O)[Si](C)(C)C
C -0.13 2.14 1.20
N -0.96 -1.24 1.16
H 1.01 -0.16 3.16
H -2.92 -2.01 -2.99
C 2.28 1.14 -0.43
O -1.65 -1.41 -1.55
H 0.42 2.92 1.71
O 0.82 -1.71 -0.40
H -0.38 0.20 -1.81
Si 0.97 0.68 0.82
H -3.26 -0.39 -2.35
H 2.31 -0.88 2.19
H 2.46 0.77 2.79
C -0.10 -0.73 0.11
C -2.47 -1.09 -2.64
C 1.76 0.04 2.39
H 2.89 0.27 -0.67
H 0.30 -2.32 -0.93
H 2.93 1.92 -0.03
C -0.99 -0.26 -1.03
H -0.96 1.84 1.83
H -0.40 -1.70 1.87
H -0.54 2.57 0.28
H -1.89 -0.64 -3.45
H -1.60 -1.93 0.78
H -1.73 0.46 -0.66
H 1.83 1.51 -1.35

COC(=O)COCOCC=O, C6H10O5:

Vibrational wavenumbers, cm⁻¹: 25, 44, 48, 60, 88, 127, 145, 162, 222, 248, 274, 355, 416, 483, 526, 582, 637, 714, 747, 908, 967, 1001, 1029, 1047, 1071, 1111, 1135, 1180, 1186, 1214, 1220, 1249, 1257, 1300, 1336, 1364, 1407, 1415, 1441, 1480, 1481, 1493, 1498, 1509, 1530, 1791, 1814, 2956, 3010, 3048, 3057, 3068, 3074, 3125, 3138, 3152, 3185
Zero-point energy: 438 kJ/mol
Entropy at 298.15 K (vibrations below 60 cm^-1 counted as 60): 473.1 J/(mol K)
Rotational constants (GHz): 3.056, 0.389, 0.370

21
COC(=O)COCOCC=O
C 3.11 2.48 1.06
O 0.79 1.53 1.87
O -2.83 -2.78 -3.07
H -1.22 -2.40 -0.96
H 0.81 -0.23 -0.68
O -1.72 -0.39 -0.76
H -2.87 -2.08 -0.42
C -2.06 -1.72 -1.07
O -0.25 -0.90 0.97
C -2.55 -1.75 -2.50
C 0.93 -0.40 0.40
H 2.43 3.30 0.84
H 4.06 2.62 0.56
H 1.70 -1.14 0.54
H -2.20 -0.60 1.22
C 1.39 0.90 1.04
H -2.64 -0.77 -2.99
O 2.57 1.25 0.53
C -1.41 -0.20 0.59
H 3.24 2.40 2.13
H -1.29 0.87 0.73